Computed conformers (isolated molecules, atoms numbered as in the SMILES, hydrogens last, from a machine-learned potential, ±0.4 kJ/mol):

CO/C=C/C=N\[Si](C)(C)C

conformer	shape	energy above the lowest (kJ/mol)
1	C1-O2-C3-C4 0°; C3-C4-C5-N6 180°; C5-N6-Si7-C8 180°	0.0
2	C1-O2-C3-C4 0°; C3-C4-C5-N6 -180°; C5-N6-Si7-C8 -58°	0.1
3	C1-O2-C3-C4 179°; C3-C4-C5-N6 180°; C5-N6-Si7-C8 -62°	9.3
4	C1-O2-C3-C4 176°; C3-C4-C5-N6 179°; C5-N6-Si7-C8 63°	9.3

CC(C)(C)[C@@H]1CCC[C@H](C(=O)O)C1

conformer	shape	energy above the lowest (kJ/mol)
1	C1-C2-C5-C6 -58°; C8-C9-C10-O11 -109°; C9-C10-O12-H31 -178°; C2 on C5 equatorial; C10 on C9 equatorial	0.0
2	C1-C2-C5-C6 -57°; C8-C9-C10-O11 -15°; C9-C10-O12-H31 179°; C2 on C5 equatorial; C10 on C9 equatorial	0.2
3	C1-C2-C5-C6 -49°; C8-C9-C10-O11 -15°; C9-C10-O12-H31 177°	20.2
4	C1-C2-C5-C6 63°; C8-C9-C10-O11 -20°; C9-C10-O12-H31 -3°; C2 on C5 equatorial; C10 on C9 equatorial	20.6

CC(C)[SiH2]C[C@@H]1CO1

conformer	shape	energy above the lowest (kJ/mol)
1	C1-C2-Si4-C5 -58°; C2-Si4-C5-C6 -58°; Si4-C5-C6-C7 141°	0.0
2	C1-C2-Si4-C5 49°; C2-Si4-C5-C6 69°; Si4-C5-C6-C7 53°	1.2
3	C1-C2-Si4-C5 61°; C2-Si4-C5-C6 64°; Si4-C5-C6-C7 -92°	1.5
4	C1-C2-Si4-C5 -56°; C2-Si4-C5-C6 -58°; Si4-C5-C6-C7 -90°	2.2
5	C1-C2-Si4-C5 -59°; C2-Si4-C5-C6 -176°; Si4-C5-C6-C7 -92°	2.6

CSc1cc(NS(=O)(=O)C2CCCC2)cc([N+](=O)[O-])c1C(C)C

conformer	shape	energy above the lowest (kJ/mol)
1	C1-S2-C3-C4 -2°; C4-C5-N6-S7 -53°; C5-N6-S7-O8 61°; N6-S7-C10-C11 -176°; C15-C16-N17-O18 -57°	0.0
2	C1-S2-C3-C4 2°; C4-C5-N6-S7 -53°; C5-N6-S7-O8 -178°; N6-S7-C10-C11 -176°; C15-C16-N17-O18 -58°	1.1
3	C1-S2-C3-C4 -94°; C4-C5-N6-S7 -134°; C5-N6-S7-O8 -59°; N6-S7-C10-C11 58°; C15-C16-N17-O18 -115°	6.8
4	C1-S2-C3-C4 73°; C4-C5-N6-S7 -129°; C5-N6-S7-O8 170°; N6-S7-C10-C11 58°; C15-C16-N17-O18 -111°	10.3
5	C1-S2-C3-C4 -73°; C4-C5-N6-S7 134°; C5-N6-S7-O8 -169°; N6-S7-C10-C11 178°; C15-C16-N17-O18 -76°	15.8

C[S@@](=O)COCC1CC1

conformer	shape	energy above the lowest (kJ/mol)
1	C1-S2-C4-O5 -48°; S2-C4-O5-C6 -76°; C4-O5-C6-C7 -59°; O5-C6-C7-C8 94°	0.0
2	C1-S2-C4-O5 -53°; S2-C4-O5-C6 -86°; C4-O5-C6-C7 175°; O5-C6-C7-C8 -152°	0.3
3	C1-S2-C4-O5 -54°; S2-C4-O5-C6 -88°; C4-O5-C6-C7 176°; O5-C6-C7-C8 80°	3.0
4	C1-S2-C4-O5 66°; S2-C4-O5-C6 84°; C4-O5-C6-C7 -175°; O5-C6-C7-C8 -150°	4.6
5	C1-S2-C4-O5 -49°; S2-C4-O5-C6 -82°; C4-O5-C6-C7 -171°; O5-C6-C7-C8 -35°	6.1

O=CCC(=O)OCc1ccc([N+](=O)[O-])cc1

conformer	shape	energy above the lowest (kJ/mol)
1	O1-C2-C3-C4 3°; C2-C3-C4-O5 102°; C3-C4-O6-C7 172°; C4-O6-C7-C8 -146°; O6-C7-C8-C9 46°	0.0
2	O1-C2-C3-C4 139°; C2-C3-C4-O5 25°; C3-C4-O6-C7 -177°; C4-O6-C7-C8 83°; O6-C7-C8-C9 -99°	0.1
3	O1-C2-C3-C4 137°; C2-C3-C4-O5 21°; C3-C4-O6-C7 -178°; C4-O6-C7-C8 85°; O6-C7-C8-C9 85°	0.3
4	O1-C2-C3-C4 2°; C2-C3-C4-O5 96°; C3-C4-O6-C7 173°; C4-O6-C7-C8 -81°; O6-C7-C8-C9 100°	0.4
5	O1-C2-C3-C4 -2°; C2-C3-C4-O5 -96°; C3-C4-O6-C7 -176°; C4-O6-C7-C8 -88°; O6-C7-C8-C9 -86°	0.5